**Proton affinities, calculated (isolated molecules, 298.15 K, ±2 kJ/mol)**

CC(C)C1COC1=O:

ion formed	atom	proton affinity (kJ/mol)
CC(C)C1COC1=[OH+]	O	813

OCC1CCC(Cc2ccccc2)CC1:

ion formed	atom	proton affinity (kJ/mol)
[OH2+]CC1CCC(Cc2ccccc2)CC1	O	803

COC(O)(CC#N)Cc1ccc(F)cc1:

ion formed	atom	proton affinity (kJ/mol)
COC(O)(CC#[NH+])Cc1ccc(F)cc1	N	820
C[OH+]C(O)(CC#N)Cc1ccc(F)cc1	O	810

CC(=O)OC(C)[Si](C)(C)C:

ion formed	atom	proton affinity (kJ/mol)
CC(=[OH+])OC(C)[Si](C)(C)C	O	858
CC(=O)[OH+]C(C)[Si](C)(C)C	O	787